# Calculated conformers (isolated molecules, atoms numbered as in the SMILES, hydrogens last, ±0.4 kJ/mol)

## COC(=O)[C@H]1N[C@@](C)(C(=O)Nc2ncon2)SCC[C@H]1C

conformer: shape | ΔE (kJ/mol)
1: C1-O2-C3-O4 0°; O2-C3-C5-N6 -178°; N6-C7-C9-O10 -155°; C7-C9-N11-C12 177°; C9-N11-C12-N13 178°; hydrogen bond N6-H···O4 2.08 Å | 0.00
2: C1-O2-C3-O4 0°; O2-C3-C5-N6 -178°; N6-C7-C9-O10 -152°; C7-C9-N11-C12 179°; C9-N11-C12-N13 -33°; hydrogen bond N6-H···O4 2.08 Å; hydrogen bond N11-H···N6 2.09 Å | 5.32
3: C1-O2-C3-O4 0°; O2-C3-C5-N6 4°; N6-C7-C9-O10 -46°; C7-C9-N11-C12 176°; C9-N11-C12-N13 177° | 9.08
4: C1-O2-C3-O4 0°; O2-C3-C5-N6 -180°; N6-C7-C9-O10 -40°; C7-C9-N11-C12 177°; C9-N11-C12-N13 -42°; hydrogen bond N6-H···O4 2.19 Å | 9.15

## COC(=O)[C@H]1N[C@@](C)(C(=O)Nc2ncon2)SCC[C@@H]1C

1: C1-O2-C3-O4 -3°; O2-C3-C5-N6 154°; N6-C7-C9-O10 -155°; C7-C9-N11-C12 178°; C9-N11-C12-N13 178°; hydrogen bond N6-H···O4 2.19 Å | 0.00
2: C1-O2-C3-O4 0°; O2-C3-C5-N6 -47°; N6-C7-C9-O10 -44°; C7-C9-N11-C12 177°; C9-N11-C12-N13 177° | 4.57
3: C1-O2-C3-O4 0°; O2-C3-C5-N6 -39°; N6-C7-C9-O10 -154°; C7-C9-N11-C12 176°; C9-N11-C12-N13 180° | 6.66
4: C1-O2-C3-O4 -2°; O2-C3-C5-N6 145°; N6-C7-C9-O10 -38°; C7-C9-N11-C12 177°; C9-N11-C12-N13 -41° | 7.03
5: C1-O2-C3-O4 3°; O2-C3-C5-N6 90°; N6-C7-C9-O10 -1°; C7-C9-N11-C12 180°; C9-N11-C12-N13 172°; hydrogen bond N6-H···O10 2.07 Å | 10.77

## COC(=O)[C@H]1N[C@@](Cl)(SCN(C)C)[C@](C#N)([N+](=O)[O-])[C@@H]1OC

1: C1-O2-C3-O4 1°; O2-C3-C5-N6 179°; N6-C7-S9-C10 46°; C7-S9-C10-N11 77°; S9-C10-N11-C12 68° | 0.00
2: C1-O2-C3-O4 0°; O2-C3-C5-N6 34°; N6-C7-S9-C10 -49°; C7-S9-C10-N11 -119°; S9-C10-N11-C12 -63°; hydrogen bond N6-H···O19 2.24 Å | 3.00
3: C1-O2-C3-O4 1°; O2-C3-C5-N6 -169°; N6-C7-S9-C10 -63°; C7-S9-C10-N11 67°; S9-C10-N11-C12 75°; hydrogen bond N6-H···N11 2.08 Å | 3.09
4: C1-O2-C3-O4 1°; O2-C3-C5-N6 41°; N6-C7-S9-C10 -67°; C7-S9-C10-N11 62°; S9-C10-N11-C12 -169°; hydrogen bond N6-H···N11 2.11 Å | 10.08
5: C1-O2-C3-O4 4°; O2-C3-C5-N6 11°; N6-C7-S9-C10 -47°; C7-S9-C10-N11 73°; S9-C10-N11-C12 -169°; hydrogen bond N6-H···N11 1.96 Å | 19.63

## COC(=O)[C@H]1N[C@H](O)CC[C@H]1Oc1c[nH]cn1

1: C1-O2-C3-O4 -6°; O2-C3-C5-N6 150°; N6-C7-O8-H24 44°; C10-C11-O12-C13 -149°; C11-O12-C13-C14 -175°; C3 on C5 equatorial; O8 on C7 axial; O12 on C11 axial | 0.00
2: C1-O2-C3-O4 1°; O2-C3-C5-N6 -16°; N6-C7-O8-H24 46°; C10-C11-O12-C13 -76°; C11-O12-C13-C14 176°; C3 on C5 equatorial; O8 on C7 axial; O12 on C11 axial | 4.52
3: C1-O2-C3-O4 -5°; O2-C3-C5-N6 -175°; N6-C7-O8-H24 65°; C10-C11-O12-C13 -158°; C11-O12-C13-C14 -124°; C3 on C5 equatorial; O8 on C7 axial; O12 on C11 axial | 6.50
4: C1-O2-C3-O4 4°; O2-C3-C5-N6 -42°; N6-C7-O8-H24 46°; C10-C11-O12-C13 -146°; C11-O12-C13-C14 177°; C3 on C5 equatorial; O8 on C7 axial; O12 on C11 axial | 7.02
5: C1-O2-C3-O4 1°; O2-C3-C5-N6 23°; N6-C7-O8-H24 -177°; C10-C11-O12-C13 -84°; C11-O12-C13-C14 -174°; C3 on C5 equatorial; O8 on C7 axial; O12 on C11 axial | 11.87

## COC(=O)[C@H]1N[C@H](O)CC[C@@H]1Oc1c[nH]cn1

1: C1-O2-C3-O4 0°; O2-C3-C5-N6 -175°; N6-C7-O8-H24 -51°; C10-C11-O12-C13 74°; C11-O12-C13-C14 -168°; C3 on C5 axial; O8 on C7 equatorial; O12 on C11 axial | 0.00
2: C1-O2-C3-O4 1°; O2-C3-C5-N6 69°; N6-C7-O8-H24 -176°; C10-C11-O12-C13 89°; C11-O12-C13-C14 166°; C3 on C5 equatorial; O8 on C7 axial; O12 on C11 equatorial | 3.11
3: C1-O2-C3-O4 -1°; O2-C3-C5-N6 131°; N6-C7-O8-H24 56°; C10-C11-O12-C13 163°; C11-O12-C13-C14 174°; C3 on C5 axial; O8 on C7 equatorial; O12 on C11 axial | 3.56
4: C1-O2-C3-O4 0°; O2-C3-C5-N6 176°; N6-C7-O8-H24 -53°; C10-C11-O12-C13 163°; C11-O12-C13-C14 -4°; C3 on C5 axial; O8 on C7 equatorial; O12 on C11 axial | 4.38
5: C1-O2-C3-O4 0°; O2-C3-C5-N6 -116°; N6-C7-O8-H24 -65°; C10-C11-O12-C13 -62°; C11-O12-C13-C14 176°; C3 on C5 equatorial; O8 on C7 axial; O12 on C11 equatorial; hydrogen bond O8-H···N17 2.14 Å | 6.83

## COC(=O)[C@H]1N[C@@H](O)CC[C@H]1Oc1c[nH]cn1

1: C1-O2-C3-O4 -2°; O2-C3-C5-N6 -166°; N6-C7-O8-H24 53°; C10-C11-O12-C13 -78°; C11-O12-C13-C14 174°; C3 on C5 equatorial; O8 on C7 equatorial; O12 on C11 axial | 0.00
2: C1-O2-C3-O4 2°; O2-C3-C5-N6 27°; N6-C7-O8-H24 57°; C10-C11-O12-C13 -87°; C11-O12-C13-C14 -101°; C3 on C5 equatorial; O8 on C7 equatorial; O12 on C11 axial | 8.79
3: C1-O2-C3-O4 -3°; O2-C3-C5-N6 -163°; N6-C7-O8-H24 53°; C10-C11-O12-C13 -83°; C11-O12-C13-C14 2°; C3 on C5 equatorial; O8 on C7 equatorial; O12 on C11 axial | 9.67
4: C1-O2-C3-O4 3°; O2-C3-C5-N6 18°; N6-C7-O8-H24 56°; C10-C11-O12-C13 -83°; C11-O12-C13-C14 -3°; C3 on C5 equatorial; O8 on C7 equatorial; O12 on C11 axial | 12.05